# Computed proton affinities (gas phase, 298.15 K, ±0.02 eV)

## O=S(=O)(NCF)c1cccc(CO)c1

| ion formed | atom | proton affinity (eV) |
| --- | --- | --- |
| O=S(=[OH+])(NCF)c1cccc(CO)c1 | O | 8.508 |
| O=S(=O)(NCF)c1cccc(C[OH2+])c1 | O | 8.371 |

## O=S(=O)(NCF)c1cccc(Cl)c1

| ion formed | atom | proton affinity (eV) |
| --- | --- | --- |
| O=S(=[OH+])(NCF)c1cccc(Cl)c1 | O | 8.196 |